Relaxed molecules: computed positions (Å); atoms in the order of the SMILES, hydrogens last

# CC(=O)OCC[C@H](Br)C(N)=O

Bonds of each atom but hydrogen, with their lengths:
C1: C2 1.497, H12 1.084, H13 1.087, H14 1.088
C2: C1 1.497, O3 1.203, O4 1.352
O3: C2 1.203
O4: C2 1.352, C5 1.436
C5: O4 1.436, C6 1.513, H15 1.088, H16 1.086
C6: C5 1.513, C7 1.522, H17 1.091, H18 1.091
C7: C6 1.522, Br8 1.960, C9 1.523, H19 1.086
Br8: C7 1.960
C9: C7 1.523, N10 1.348, O11 1.216
N10: C9 1.348, H20 1.004, H21 1.004
O11: C9 1.216

Double bonds: C2=O3, C9=O11

Angles: C1–C2–O3 126°, C1–C2–O4 111°, O3–C2–O4 123°, C2–O4–C5 115°, O4–C5–C6 111°, C5–C6–C7 113°, C6–C7–Br8 110°, C6–C7–C9 110°, Br8–C7–C9 114°, C7–C9–N10 119°, C7–C9–O11 117°, N10–C9–O11 124°

21
CC(=O)OCC[C@H](Br)C(N)=O
C -0.110 -3.442 -0.301
C 0.709 -2.304 0.225
O 1.173 -2.223 1.332
O 0.862 -1.348 -0.718
C 1.598 -0.186 -0.304
C 0.693 0.787 0.420
C -0.477 1.263 -0.429
Br 0.166 2.350 -1.928
C -1.511 1.961 0.445
N -1.580 3.307 0.413
O -2.183 1.266 1.182
H -0.139 -4.235 0.438
H 0.312 -3.804 -1.235
H -1.120 -3.092 -0.506
H 2.417 -0.490 0.345
H 1.991 0.241 -1.222
H 0.275 0.299 1.302
H 1.279 1.644 0.754
H -0.976 0.420 -0.898
H -2.279 3.751 0.980
H -1.098 3.833 -0.293

# C=C(S)/C=C/[N+](=O)[O-]

Bonds of each atom but hydrogen, with their lengths:
C1: C2 1.342, H9 1.081, H10 1.079
C2: C1 1.342, S3 1.768, C4 1.455
S3: C2 1.768, H11 1.339
C4: C2 1.455, C5 1.334, H12 1.082
C5: C4 1.334, N6 1.452, H13 1.076
N6: C5 1.452, O7 1.222, O8 1.226
O7: N6 1.222
O8: N6 1.226

Double bonds: C1=C2, C4=C5, N6=O7

Angles: C1–C2–S3 119°, C1–C2–C4 120°, S3–C2–C4 121°, C2–C4–C5 125°, C4–C5–N6 120°, C5–N6–O7 119°, C5–N6–O8 116°, O7–N6–O8 125°

13
C=C(S)/C=C/[N+](=O)[O-]
C -0.673 -1.590 -1.689
C -0.573 -1.031 -0.473
S -1.274 -1.864 0.920
C 0.187 0.197 -0.295
C 0.482 0.748 0.883
N 1.247 1.981 0.938
O 1.593 2.516 -0.105
O 1.495 2.402 2.062
H -0.165 -1.147 -2.534
H -1.241 -2.494 -1.848
H -1.846 -0.786 1.471
H 0.535 0.698 -1.189
H 0.235 0.368 1.859

# CC(=O)C/C=C\N

Bonds of each atom but hydrogen, with their lengths:
C1: C2 1.504, H8 1.085, H9 1.090, H10 1.092
C2: C1 1.504, O3 1.217, C4 1.513
O3: C2 1.217
C4: C2 1.513, C5 1.509, H11 1.092, H12 1.089
C5: C4 1.509, C6 1.342, H13 1.080
C6: C5 1.342, N7 1.381, H14 1.082
N7: C6 1.381, H15 1.004, H16 1.010

Double bonds: C2=O3, C5=C6

Angles: C1–C2–O3 122°, C1–C2–C4 117°, O3–C2–C4 121°, C2–C4–C5 109°, C4–C5–C6 122°, C5–C6–N7 125°

16
CC(=O)C/C=C\N
C -1.469 -0.837 -1.552
C -0.167 -0.188 -1.171
O 0.906 -0.653 -1.507
C -0.239 1.045 -0.297
C -0.276 0.608 1.147
C 0.799 0.095 1.765
N 2.044 -0.069 1.190
H -1.288 -1.800 -2.018
H -2.100 -0.952 -0.671
H -1.999 -0.184 -2.248
H 0.649 1.649 -0.492
H -1.126 1.630 -0.537
H -1.192 0.718 1.708
H 0.738 -0.167 2.813
H 2.668 -0.682 1.682
H 2.054 -0.212 0.190

# O=C1[C@H](CO)CC[C@@H]1Oc1ccccc1

Bonds of each atom but hydrogen, with their lengths:
O1: C2 1.210
C2: O1 1.210, C3 1.520, C8 1.540
C3: C2 1.520, C4 1.523, C6 1.529, H16 1.095
C4: C3 1.523, O5 1.410, H17 1.097, H18 1.090
O5: C4 1.410, H19 0.963
C6: C3 1.529, C7 1.535, H20 1.087, H21 1.091
C7: C6 1.535, C8 1.516, H22 1.088, H23 1.093
C8: C2 1.540, C7 1.516, O9 1.424, H24 1.090
O9: C8 1.424, C10 1.372
C10: O9 1.372, C11 1.394, C15 1.390
C11: C10 1.394, C12 1.385, H25 1.080
C12: C11 1.385, C13 1.393, H26 1.081
C13: C12 1.393, C14 1.386, H27 1.080
C14: C13 1.386, C15 1.396, H28 1.080
C15: C10 1.390, C14 1.396, H29 1.078

Double bond: O1=C2
Aromatic bonds: C10:C11, C10:C15, C11:C12, C12:C13, C13:C14, C14:C15

Angles: O1–C2–C3 125°, O1–C2–C8 126°, C3–C2–C8 109°, C2–C3–C4 111°, C2–C3–C6 104°, C4–C3–C6 116°, C3–C4–O5 112°, C3–C6–C7 104°, C6–C7–C8 104°, C2–C8–C7 103°, C2–C8–O9 108°, C7–C8–O9 107°, C8–O9–C10 119°, O9–C10–C11 115°, O9–C10–C15 124°, C11–C10–C15 121°, C10–C11–C12 120°, C11–C12–C13 120°, C12–C13–C14 119°, C13–C14–C15 121°, C10–C15–C14 119°

29
O=C1[C@H](CO)CC[C@@H]1Oc1ccccc1
O -0.212 0.915 1.943
C 0.734 0.604 1.255
C 1.911 1.505 0.918
C 1.448 2.896 0.507
O 0.844 3.593 1.573
C 2.696 0.719 -0.132
C 2.396 -0.747 0.208
C 0.917 -0.748 0.540
O 0.221 -0.688 -0.701
C -1.097 -1.068 -0.738
C -1.607 -1.298 -2.015
C -2.924 -1.698 -2.167
C -3.741 -1.874 -1.052
C -3.225 -1.634 0.212
C -1.902 -1.224 0.384
H 2.498 1.601 1.837
H 0.768 2.809 -0.349
H 2.307 3.487 0.189
H 0.161 3.017 1.933
H 3.759 0.947 -0.115
H 2.316 0.948 -1.129
H 2.625 -1.443 -0.596
H 2.957 -1.046 1.097
H 0.575 -1.594 1.137
H -0.956 -1.165 -2.866
H -3.313 -1.879 -3.159
H -4.768 -2.187 -1.171
H -3.851 -1.752 1.084
H -1.534 -0.994 1.371

# S=CCBr

Bonds of each atom but hydrogen, with their lengths:
S1: C2 1.611
C2: S1 1.611, C3 1.488, H5 1.088
C3: C2 1.488, Br4 1.950, H6 1.082, H7 1.088
Br4: C3 1.950

Double bond: S1=C2

Angles: S1–C2–C3 124°, C2–C3–Br4 109°

7
S=CCBr
S 0.394 0.706 -2.074
C 0.459 0.565 -0.470
C -0.192 -0.533 0.294
Br -1.432 0.252 1.578
H 1.005 1.288 0.133
H -0.762 -1.192 -0.348
H 0.530 -1.088 0.889

# O=C(OO)c1ccccc1

Bonds of each atom but hydrogen, with their lengths:
O1: C2 1.210
C2: O1 1.210, O3 1.348, C5 1.478
O3: C2 1.348, O4 1.435
O4: O3 1.435, H11 0.981
C5: C2 1.478, C6 1.395, C10 1.393
C6: C5 1.395, C7 1.388, H12 1.079
C7: C6 1.388, C8 1.391, H13 1.081
C8: C7 1.391, C9 1.391, H14 1.081
C9: C8 1.391, C10 1.387, H15 1.081
C10: C5 1.393, C9 1.387, H16 1.081

Double bond: O1=C2
Aromatic bonds: C5:C6, C5:C10, C6:C7, C7:C8, C8:C9, C9:C10

Angles: O1–C2–O3 122°, O1–C2–C5 126°, O3–C2–C5 112°, C2–O3–O4 110°, C2–C5–C6 122°, C2–C5–C10 118°, C6–C5–C10 121°, C5–C6–C7 119°, C6–C7–C8 120°, C7–C8–C9 120°, C8–C9–C10 120°, C5–C10–C9 120°

16
O=C(OO)c1ccccc1
O 1.926 1.888 0.296
C 1.473 0.965 -0.342
O 2.074 0.515 -1.462
O 3.260 1.278 -1.730
C 0.248 0.203 -0.021
C -0.212 -0.832 -0.835
C -1.367 -1.516 -0.481
C -2.055 -1.173 0.678
C -1.592 -0.140 1.487
C -0.441 0.551 1.139
H 3.234 1.902 -0.973
H 0.326 -1.094 -1.733
H -1.730 -2.318 -1.109
H -2.953 -1.710 0.950
H -2.129 0.125 2.387
H -0.062 1.357 1.751

# COC(=O)[C@H]1N[C@H]1O

Bonds of each atom but hydrogen, with their lengths:
C1: O2 1.435, H9 1.087, H10 1.086, H11 1.084
O2: C1 1.435, C3 1.330
C3: O2 1.330, O4 1.215, C5 1.475
O4: C3 1.215
C5: C3 1.475, N6 1.485, C7 1.504, H12 1.079
N6: C5 1.485, C7 1.439, H13 1.017
C7: C5 1.504, N6 1.439, O8 1.373, H14 1.080
O8: C7 1.373, H15 0.968

Double bond: C3=O4

Angles: C1–O2–C3 115°, O2–C3–O4 124°, O2–C3–C5 112°, O4–C3–C5 124°, C3–C5–N6 118°, C3–C5–C7 115°, N6–C5–C7 58°, C5–N6–C7 62°, C5–C7–N6 61°, C5–C7–O8 122°, N6–C7–O8 122°

15
COC(=O)[C@H]1N[C@H]1O
C 0.363 2.624 -0.191
O -0.534 1.505 -0.238
C 0.060 0.315 -0.233
O 1.265 0.163 -0.211
C -0.913 -0.794 -0.231
N -0.491 -2.082 -0.838
C -0.526 -1.988 0.597
O 0.617 -2.012 1.357
H 1.025 2.610 -1.053
H 0.955 2.591 0.719
H -0.272 3.502 -0.207
H -1.947 -0.521 -0.375
H 0.472 -1.988 -1.151
H -1.316 -2.547 1.076
H 1.243 -1.379 0.977

# C#CCC(=O)/C(O)=C/C=C

Bonds of each atom but hydrogen, with their lengths:
C1: C2 1.205, H11 1.061
C2: C1 1.205, C3 1.460
C3: C2 1.460, C4 1.521, H12 1.088, H13 1.091
C4: C3 1.521, O5 1.218, C6 1.475
O5: C4 1.218
C6: C4 1.475, O7 1.349, C8 1.349
O7: C6 1.349, H14 0.970
C8: C6 1.349, C9 1.444, H15 1.081
C9: C8 1.444, C10 1.342, H16 1.082
C10: C9 1.342, H17 1.079, H18 1.082

Double bonds: C4=O5, C6=C8, C9=C10
Triple bond: C1#C2

Angles: C1–C2–C3 179°, C2–C3–C4 112°, C3–C4–O5 121°, C3–C4–C6 121°, O5–C4–C6 118°, C4–C6–O7 114°, C4–C6–C8 124°, O7–C6–C8 122°, C6–C8–C9 124°, C8–C9–C10 123°

18
C#CCC(=O)/C(O)=C/C=C
C -2.034 2.099 1.186
C -0.983 1.620 1.528
C 0.282 1.020 1.942
C 0.308 -0.484 1.719
O 0.327 -1.254 2.663
C 0.326 -1.048 0.356
O 0.343 -2.397 0.324
C 0.336 -0.305 -0.770
C 0.367 -0.869 -2.099
C 0.370 -0.114 -3.208
H -2.961 2.521 0.888
H 0.443 1.179 3.006
H 1.106 1.482 1.397
H 0.342 -2.678 1.252
H 0.303 0.771 -0.670
H 0.385 -1.948 -2.174
H 0.391 -0.561 -4.190
H 0.350 0.966 -3.149